## Electron affinities of radicals (computed, isolated molecules, 298.15 K, from a machine-learned potential, ±0.6 kcal/mol)

radical	anion	electron affinity (kcal/mol)
COC(=O)[C]1CCN(F)C1	COC(=O)[C-]1CCN(F)C1	40.2
C=C[C](OCC=Cc1cccs1)S(C)=O	C=C[C-](OCC=Cc1cccs1)S(C)=O	42.8
[CH2]S(=O)C(C=C)OCC=Cc1cccs1	C=CC(OCC=Cc1cccs1)S([CH2-])=O	47.8